## Bond lengths and angles (computed, isolated molecules, atoms numbered as in the SMILES, hydrogens last)

### c1occ2c1CC2

bond	length (Å)
C1:O2	1.374
O2:C3	1.374
C3:C4	1.351
C4:C5	1.417
C5-C6	1.521
C6-C7	1.580
C5:C1	1.351
C7-C4	1.521
C1-H8	1.074
C3-H9	1.074
C6-H10	1.087
C6-H11	1.087
C7-H12	1.087
C7-H13	1.087

angle	value (degrees)
O2-C1-C5	108.1
C1-O2-C3	108.7
O2-C3-C4	108.1
C3-C4-C5	107.6
C3-C4-C7	159.3
C5-C4-C7	93.1
C4-C5-C6	93.1
C4-C5-C1	107.6
C6-C5-C1	159.3
C5-C6-C7	86.9
C6-C7-C4	86.9

### O[C@@H](CS)[C@H](O)Cc1ccccc1

bond	length (Å)
O1-C2	1.419
C2-C3	1.521
C3-S4	1.815
C2-C5	1.526
C5-O6	1.415
C5-C7	1.522
C7-C8	1.505
C8:C9	1.397
C9:C10	1.389
C10:C11	1.392
C11:C12	1.389
C12:C13	1.392
C13:C8	1.394
O1-H14	0.964
C2-H15	1.096
C3-H16	1.089
C3-H17	1.087
S4-H18	1.339
C5-H19	1.096
O6-H20	0.963
C7-H21	1.091
C7-H22	1.090
C9-H23	1.083
C10-H24	1.081
C11-H25	1.081
C12-H26	1.081
C13-H27	1.083

angle	value (degrees)
O1-C2-C3	111.1
O1-C2-C5	104.6
C3-C2-C5	113.0
C2-C3-S4	112.3
C2-C5-O6	110.3
C2-C5-C7	114.4
O6-C5-C7	107.2
C5-C7-C8	112.8
C7-C8-C9	120.5
C7-C8-C13	121.1
C9-C8-C13	118.4
C8-C9-C10	120.9
C9-C10-C11	120.2
C10-C11-C12	119.5